Reaction energies (calculated, gas phase, 298.15 K, machine-learned potential, ±4 kJ/mol)

reaction,type,reaction enthalpy (kJ/mol),Gibbs energy of reaction (kJ/mol)
O=C(Cc1ccccc1)OCC(F)(F)F + C → CCOC(=O)Cc1ccccc1 + FC(F)F,exchange of groups with methane,17.4,9.3
O=C(Cc1ccccc1)OCC(F)(F)F + C → CCc1ccccc1 + O=COCC(F)(F)F,exchange of groups with methane,39.0,26.8
O=C(Cc1ccccc1)OCC(F)(F)F + O → O=C(O)Cc1ccccc1 + OCC(F)(F)F,hydrolysis of the C(=O)-O bond,9.4,0.5
O=C(Cc1ccccc1)OCC(F)(F)F + O[N+](=O)[O-] → O=C(Cc1ccc([N+](=O)[O-])cc1)OCC(F)(F)F + O,nitration of the aromatic ring with nitric acid,-125.1,-118.5
O=C(Cc1ccccc1)OCC(F)(F)F + ClCl → O=C(Cc1ccccc1)OC(Cl)C(F)(F)F + Cl,chlorination of a saturated carbon,-107.9,-103.9
O=C(Cc1ccccc1)OCC(F)(F)F + O[N+](=O)[O-] → O=C(Cc1cccc([N+](=O)[O-])c1)OCC(F)(F)F + O,nitration of the aromatic ring with nitric acid,-124.6,-117.1
O=C(Cc1ccccc1)OCC(F)(F)F + ClCl → O=C(Cc1ccccc1Cl)OCC(F)(F)F + Cl,chlorination of the aromatic ring,-124.6,-121.3
O=C(Cc1ccccc1)OCC(F)(F)F + ClCl → O=C(Cc1ccc(Cl)cc1)OCC(F)(F)F + Cl,chlorination of the aromatic ring,-122.0,-119.3